**Calculated effects of one substituent (isolated molecules, 298.15 K, ±2 kJ/mol)**

Bond dissociation enthalpy:

| substituent | molecule | product | bond dissociation enthalpy (kJ/mol) |
| --- | --- | --- | --- |
| cyclopropyl | CC(F)CCC1CC1 | [CH2]C(F)CCC1CC1 + [H] | 431 |
| amino | CC(F)CCN | [CH2]C(F)CCN + [H] | 431 |
| phenyl | CC(F)CCc1ccccc1 | [CH2]C(F)CCc1ccccc1 + [H] | 431 |
| methyl | CCCC(C)F | [CH2]C(F)CCC + [H] | 431 |
| methoxy | COCCC(C)F | [CH2]C(F)CCOC + [H] | 431 |
| H | CCC(C)F | [CH2]C(F)CC + [H] | 431 |
| vinyl | C=CCCC(C)F | [CH2]C(F)CCC=C + [H] | 431 |
| methylthio | CSCCC(C)F | [CH2]C(F)CCSC + [H] | 431 |
| ethynyl | C#CCCC(C)F | C#CCCC([CH2])F + [H] | 432 |
| bromo | CC(F)CCBr | [CH2]C(F)CCBr + [H] | 432 |
| fluoro | CC(F)CCF | [CH2]C(F)CCF + [H] | 432 |
| benzyl | CC(F)CCCc1ccccc1 | [CH2]C(F)CCCc1ccccc1 + [H] | 432 |
| acetyl | CC(=O)CCC(C)F | [CH2]C(F)CCC(C)=O + [H] | 432 |
| isopropyl | CC(C)CCC(C)F | [CH2]C(F)CCC(C)C + [H] | 432 |
| carboxy | CC(F)CCC(=O)O | [CH2]C(F)CCC(=O)O + [H] | 432 |
| trifluoromethyl | CC(F)CCC(F)(F)F | [CH2]C(F)CCC(F)(F)F + [H] | 432 |
| cyano | CC(F)CCC#N | [CH2]C(F)CCC#N + [H] | 432 |
| methylsulfonyl | CC(F)CCS(C)(=O)=O | [CH2]C(F)CCS(C)(=O)=O + [H] | 433 |
| acetoxy | CC(=O)OCCC(C)F | [CH2]C(F)CCOC(C)=O + [H] | 433 |
| carbamoyl | CC(F)CCC(N)=O | [CH2]C(F)CCC(N)=O + [H] | 433 |

| substituent | molecule | product | bond dissociation enthalpy (kJ/mol) |
| --- | --- | --- | --- |
| mercapto | O=C(O)CNC(=O)NCS | O=C(O)CNC(=O)[N]CS + [H] | 426 |
| tert-butyl | CC(C)(C)CNC(=O)NCC(=O)O | CC(C)(C)C[N]C(=O)NCC(=O)O + [H] | 427 |
| methylthio | CSCNC(=O)NCC(=O)O | CSC[N]C(=O)NCC(=O)O + [H] | 427 |
| vinyl | C=CCNC(=O)NCC(=O)O | C=CC[N]C(=O)NCC(=O)O + [H] | 429 |
| isopropyl | CC(C)CNC(=O)NCC(=O)O | CC(C)C[N]C(=O)NCC(=O)O + [H] | 430 |
| ethynyl | C#CCNC(=O)NCC(=O)O | C#CC[N]C(=O)NCC(=O)O + [H] | 430 |
| cyclopropyl | O=C(O)CNC(=O)NCC1CC1 | O=C(O)CNC(=O)[N]CC1CC1 + [H] | 431 |
| hydroxymethyl | O=C(O)CNC(=O)NCCO | O=C(O)CNC(=O)[N]CCO + [H] | 431 |
| amino | NCNC(=O)NCC(=O)O | NC[N]C(=O)NCC(=O)O + [H] | 431 |
| carbamoyl | NC(=O)CNC(=O)NCC(=O)O | NC(=O)C[N]C(=O)NCC(=O)O + [H] | 432 |
| trifluoromethyl | O=C(O)CNC(=O)NCC(F)(F)F | O=C(O)CNC(=O)[N]CC(F)(F)F + [H] | 433 |
| hydroxy | O=C(O)CNC(=O)NCO | O=C(O)CNC(=O)[N]CO + [H] | 437 |
| benzyl | O=C(O)CNC(=O)NCCc1ccccc1 | O=C(O)CNC(=O)[N]CCc1ccccc1 + [H] | 438 |
| carboxy | O=C(O)CNC(=O)NCC(=O)O | O=C(O)C[N]C(=O)NCC(=O)O + [H] | 438 |
| formyl | O=CCNC(=O)NCC(=O)O | O=CC[N]C(=O)NCC(=O)O + [H] | 438 |
| aminomethyl | NCCNC(=O)NCC(=O)O | NCC[N]C(=O)NCC(=O)O + [H] | 439 |
| fluoro | O=C(O)CNC(=O)NCF | O=C(O)CNC(=O)[N]CF + [H] | 440 |
| dimethylamino | CN(C)CNC(=O)NCC(=O)O | CN(C)C[N]C(=O)NCC(=O)O + [H] | 444 |
| methylsulfonyl | CS(=O)(=O)CNC(=O)NCC(=O)O | CS(=O)(=O)C[N]C(=O)NCC(=O)O + [H] | 444 |
| nitro | O=C(O)CNC(=O)NC[N+](=O)[O-] | O=C(O)CNC(=O)[N]C[N+](=O)[O-] + [H] | 451 |

Deprotonation enthalpy:

| substituent | molecule | product | deprotonation enthalpy (kJ/mol) |
| --- | --- | --- | --- |
| carboxy | CC(=O)OCC(=O)N(C)CC(=O)O | CC(=O)O[CH-]C(=O)N(C)CC(=O)O | 1453 |
| chloro | CC(=O)OCC(=O)N(C)CCl | CC(=O)O[CH-]C(=O)N(C)CCl | 1486 |
| nitro | CC(=O)OCC(=O)N(C)C[N+](=O)[O-] | CC(=O)O[CH-]C(=O)N(C)C[N+](=O)[O-] | 1490 |
| trifluoromethyl | CC(=O)OCC(=O)N(C)CC(F)(F)F | CC(=O)O[CH-]C(=O)N(C)CC(F)(F)F | 1509 |
| acetyl | CC(=O)CN(C)C(=O)COC(C)=O | CC(=O)CN(C)C(=O)[CH-]OC(C)=O | 1516 |
| hydroxy | CC(=O)OCC(=O)N(C)CO | CC(=O)O[CH-]C(=O)N(C)CO | 1517 |
| formyl | CC(=O)OCC(=O)N(C)CC=O | CC(=O)O[CH-]C(=O)N(C)CC=O | 1518 |
| acetamido | CC(=O)NCN(C)C(=O)COC(C)=O | CC(=O)NCN(C)C(=O)[CH-]OC(C)=O | 1518 |
| fluoro | CC(=O)OCC(=O)N(C)CF | CC(=O)O[CH-]C(=O)N(C)CF | 1519 |
| methylthio | CSCN(C)C(=O)COC(C)=O | CSCN(C)C(=O)[CH-]OC(C)=O | 1522 |
| ethynyl | C#CCN(C)C(=O)COC(C)=O | C#CCN(C)C(=O)[CH-]OC(C)=O | 1529 |
| amino | CC(=O)OCC(=O)N(C)CN | CC(=O)O[CH-]C(=O)N(C)CN | 1531 |
| methoxycarbonyl | COC(=O)CN(C)C(=O)COC(C)=O | COC(=O)CN(C)C(=O)[CH-]OC(C)=O | 1532 |
| H | CC(=O)OCC(=O)N(C)C | CC(=O)O[CH-]C(=O)N(C)C | 1535 |
| tert-butyl | CC(=O)OCC(=O)N(C)CC(C)(C)C | CC(=O)O[CH-]C(=O)N(C)CC(C)(C)C | 1539 |
| cyclopropyl | CC(=O)OCC(=O)N(C)CC1CC1 | CC(=O)O[CH-]C(=O)N(C)CC1CC1 | 1543 |
| isopropyl | CC(=O)OCC(=O)N(C)CC(C)C | CC(=O)O[CH-]C(=O)N(C)CC(C)C | 1545 |
| aminomethyl | CC(=O)OCC(=O)N(C)CCN | CC(=O)O[CH-]C(=O)N(C)CCN | 1546 |
| methyl | CCN(C)C(=O)COC(C)=O | CCN(C)C(=O)[CH-]OC(C)=O | 1546 |
| benzyl | CC(=O)OCC(=O)N(C)CCc1ccccc1 | CC(=O)O[CH-]C(=O)N(C)CCc1ccccc1 | 1548 |